## Conformers, computed (isolated molecules, atoms numbered as in the SMILES, hydrogens last, machine-learned potential, ±0.1 kcal/mol)

### CC(C)(C)c1cccc(/N=C(\F)[C@@H]2CNCO2)c1

conformer,shape,ΔE (kcal/mol)
1,C1-C2-C5-C6 -180°; C8-C9-N10-C11 141°; N10-C11-C13-C14 12°,0.00
2,C1-C2-C5-C6 179°; C8-C9-N10-C11 50°; N10-C11-C13-C14 -114°,0.10
3,C1-C2-C5-C6 122°; C8-C9-N10-C11 51°; N10-C11-C13-C14 -111°,0.12
4,C1-C2-C5-C6 -180°; C8-C9-N10-C11 128°; N10-C11-C13-C14 78°,0.28
5,C1-C2-C5-C6 1°; C8-C9-N10-C11 106°; N10-C11-C13-C14 -116°,0.55

### CC(C)(C)c1cccc(/N=C/c2ccc3n[nH]nc3c2)c1

conformer,shape,ΔE (kcal/mol)
1,C1-C2-C5-C6 -2°; C8-C9-N10-C11 137°; N10-C11-C12-C13 -1°,0.00
2,C1-C2-C5-C6 0°; C8-C9-N10-C11 43°; N10-C11-C12-C13 2°,0.02
3,C1-C2-C5-C6 179°; C8-C9-N10-C11 137°; N10-C11-C12-C13 -1°,0.04
4,C1-C2-C5-C6 -179°; C8-C9-N10-C11 44°; N10-C11-C12-C13 -177°,1.26
5,C1-C2-C5-C6 -3°; C8-C9-N10-C11 42°; N10-C11-C12-C13 -177°,1.33

### CC(C)(C)c1cccc(/N=C\c2nnno2)c1

conformer,shape,ΔE (kcal/mol)
1,C1-C2-C5-C6 1°; C8-C9-N10-C11 124°; N10-C11-C12-N13 163°,0.00
2,C1-C2-C5-C6 61°; C8-C9-N10-C11 122°; N10-C11-C12-N13 167°,0.12
3,C1-C2-C5-C6 118°; C8-C9-N10-C11 74°; N10-C11-C12-N13 -173°,0.44
4,C1-C2-C5-C6 120°; C8-C9-N10-C11 96°; N10-C11-C12-N13 1°,1.62
5,C1-C2-C5-C6 60°; C8-C9-N10-C11 95°; N10-C11-C12-N13 1°,1.64

### CC(C)(C)c1cccc(/N=N/c2ccoc2)c1

conformer,shape,ΔE (kcal/mol)
1,C1-C2-C5-C6 -1°; C8-C9-N10-N11 180°; N10-N11-C12-C13 0°,0.00
2,C1-C2-C5-C6 58°; C8-C9-N10-N11 -2°; N10-N11-C12-C13 -1°,0.01
3,C1-C2-C5-C6 0°; C8-C9-N10-N11 2°; N10-N11-C12-C13 -180°,2.13

### CC(C)(C)c1cccc(S(=O)(=O)N[C@@H]2CCC[C@@H]2O)c1

conformer,shape,ΔE (kcal/mol)
1,C1-C2-C5-C6 -3°; C8-C9-S10-O11 127°; C9-S10-N13-C14 73°; S10-N13-C14-C15 -171°; C17-C18-O19-H42 166°; hydrogen bond O19-H···O12 2.09 Å,0.00
2,C1-C2-C5-C6 121°; C8-C9-S10-O11 169°; C9-S10-N13-C14 -59°; S10-N13-C14-C15 -148°; C17-C18-O19-H42 72°,0.36
3,C1-C2-C5-C6 1°; C8-C9-S10-O11 146°; C9-S10-N13-C14 52°; S10-N13-C14-C15 177°; C17-C18-O19-H42 178°; hydrogen bond O19-H···O12 2.24 Å,0.37
4,C1-C2-C5-C6 2°; C8-C9-S10-O11 -8°; C9-S10-N13-C14 164°; S10-N13-C14-C15 -175°; C17-C18-O19-H42 166°; hydrogen bond O19-H···O11 2.06 Å,0.49
5,C1-C2-C5-C6 61°; C8-C9-S10-O11 -141°; C9-S10-N13-C14 -59°; S10-N13-C14-C15 -150°; C17-C18-O19-H42 67°,0.52

### CC(C)(C)c1cccc(S(=O)(=O)c2ccncc2)c1

conformer,shape,ΔE (kcal/mol)
1,C1-C2-C5-C6 178°; C8-C9-S10-O11 152°; C9-S10-C13-C14 87°,0.00
2,C1-C2-C5-C6 -178°; C8-C9-S10-O11 157°; C9-S10-C13-C14 92°,0.01
3,C1-C2-C5-C6 121°; C8-C9-S10-O11 -160°; C9-S10-C13-C14 85°,0.03
4,C1-C2-C5-C6 -1°; C8-C9-S10-O11 153°; C9-S10-C13-C14 -94°,0.04
5,C1-C2-C5-C6 1°; C8-C9-S10-O11 -149°; C9-S10-C13-C14 -81°,0.08